Effects of one substituent (calculated, gas phase, 298.15 K, machine-learned potential, ±0.5 kcal/mol):

Bond dissociation enthalpy:

| substituent | molecule | product | bond dissociation enthalpy (kcal/mol) |
| --- | --- | --- | --- |
| cyclopropyl | CS(=O)(=O)CNS(=O)(=O)CC1CC1 | CS(=O)(=O)C[N]S(=O)(=O)CC1CC1 + [H] | 103.4 |
| ethyl | CCCS(=O)(=O)NCS(C)(=O)=O | CCCS(=O)(=O)[N]CS(C)(=O)=O + [H] | 103.4 |
| methyl | CCS(=O)(=O)NCS(C)(=O)=O | CCS(=O)(=O)[N]CS(C)(=O)=O + [H] | 103.5 |
| isopropyl | CC(C)CS(=O)(=O)NCS(C)(=O)=O | CC(C)CS(=O)(=O)[N]CS(C)(=O)=O + [H] | 103.5 |
| tert-butyl | CC(C)(C)CS(=O)(=O)NCS(C)(=O)=O | CC(C)(C)CS(=O)(=O)[N]CS(C)(=O)=O + [H] | 103.5 |
| H | CS(=O)(=O)CNS(C)(=O)=O | CS(=O)(=O)C[N]S(C)(=O)=O + [H] | 103.6 |
| amino | CS(=O)(=O)CNS(=O)(=O)CN | CS(=O)(=O)C[N]S(=O)(=O)CN + [H] | 103.8 |
| methylthio | CSCS(=O)(=O)NCS(C)(=O)=O | CSCS(=O)(=O)[N]CS(C)(=O)=O + [H] | 103.8 |
| vinyl | C=CCS(=O)(=O)NCS(C)(=O)=O | C=CCS(=O)(=O)[N]CS(C)(=O)=O + [H] | 104.2 |
| dimethylamino | CN(C)CS(=O)(=O)NCS(C)(=O)=O | CN(C)CS(=O)(=O)[N]CS(C)(=O)=O + [H] | 104.3 |
| methoxy | COCS(=O)(=O)NCS(C)(=O)=O | COCS(=O)(=O)[N]CS(C)(=O)=O + [H] | 104.3 |
| benzyl | CS(=O)(=O)CNS(=O)(=O)CCc1ccccc1 | CS(=O)(=O)C[N]S(=O)(=O)CCc1ccccc1 + [H] | 104.6 |
| acetamido | CC(=O)NCS(=O)(=O)NCS(C)(=O)=O | CC(=O)NCS(=O)(=O)[N]CS(C)(=O)=O + [H] | 104.8 |
| acetoxy | CC(=O)OCS(=O)(=O)NCS(C)(=O)=O | CC(=O)OCS(=O)(=O)[N]CS(C)(=O)=O + [H] | 104.9 |
| bromo | CS(=O)(=O)CNS(=O)(=O)CBr | CS(=O)(=O)C[N]S(=O)(=O)CBr + [H] | 105.0 |
| mercapto | CS(=O)(=O)CNS(=O)(=O)CS | CS(=O)(=O)C[N]S(=O)(=O)CS + [H] | 105.0 |
| aminomethyl | CS(=O)(=O)CNS(=O)(=O)CCN | CS(=O)(=O)C[N]S(=O)(=O)CCN + [H] | 105.1 |
| chloro | CS(=O)(=O)CNS(=O)(=O)CCl | CS(=O)(=O)C[N]S(=O)(=O)CCl + [H] | 105.2 |
| hydroxy | CS(=O)(=O)CNS(=O)(=O)CO | CS(=O)(=O)C[N]S(=O)(=O)CO + [H] | 105.2 |
| fluoro | CS(=O)(=O)CNS(=O)(=O)CF | CS(=O)(=O)C[N]S(=O)(=O)CF + [H] | 105.3 |
| ethynyl | C#CCS(=O)(=O)NCS(C)(=O)=O | C#CCS(=O)(=O)[N]CS(C)(=O)=O + [H] | 105.7 |
| carbamoyl | CS(=O)(=O)CNS(=O)(=O)CC(N)=O | CS(=O)(=O)C[N]S(=O)(=O)CC(N)=O + [H] | 105.9 |
| trifluoromethyl | CS(=O)(=O)CNS(=O)(=O)CC(F)(F)F | CS(=O)(=O)C[N]S(=O)(=O)CC(F)(F)F + [H] | 106.0 |
| phenyl | CS(=O)(=O)CNS(=O)(=O)Cc1ccccc1 | CS(=O)(=O)C[N]S(=O)(=O)Cc1ccccc1 + [H] | 106.1 |
| nitro | CS(=O)(=O)CNS(=O)(=O)C[N+](=O)[O-] | CS(=O)(=O)C[N]S(=O)(=O)C[N+](=O)[O-] + [H] | 106.1 |
| formyl | CS(=O)(=O)CNS(=O)(=O)CC=O | CS(=O)(=O)C[N]S(=O)(=O)CC=O + [H] | 106.1 |
| hydroxymethyl | CS(=O)(=O)CNS(=O)(=O)CCO | CS(=O)(=O)C[N]S(=O)(=O)CCO + [H] | 106.2 |
| methylsulfonyl | CS(=O)(=O)CNS(=O)(=O)CS(C)(=O)=O | CS(=O)(=O)C[N]S(=O)(=O)CS(C)(=O)=O + [H] | 106.3 |
| methoxycarbonyl | COC(=O)CS(=O)(=O)NCS(C)(=O)=O | COC(=O)CS(=O)(=O)[N]CS(C)(=O)=O + [H] | 106.5 |
| acetyl | CC(=O)CS(=O)(=O)NCS(C)(=O)=O | CC(=O)CS(=O)(=O)[N]CS(C)(=O)=O + [H] | 106.5 |
| carboxy | CS(=O)(=O)CNS(=O)(=O)CC(=O)O | CS(=O)(=O)C[N]S(=O)(=O)CC(=O)O + [H] | 106.5 |
| cyano | CS(=O)(=O)CNS(=O)(=O)CC#N | CS(=O)(=O)C[N]S(=O)(=O)CC#N + [H] | 106.6 |

| substituent | molecule | product | bond dissociation enthalpy (kcal/mol) |
| --- | --- | --- | --- |
| bromo | FC(S)CBr | [F] + S[CH]CBr | 103.4 |
| carboxy | O=C(O)CC(F)S | O=C(O)C[CH]S + [F] | 107.1 |
| methoxycarbonyl | COC(=O)CC(F)S | COC(=O)C[CH]S + [F] | 107.6 |
| 4-pyridyl | FC(S)Cc1ccncc1 | [F] + S[CH]Cc1ccncc1 | 107.6 |
| aminomethyl | NCCC(F)S | NCC[CH]S + [F] | 107.9 |
| 4-fluorophenyl | Fc1ccc(CC(F)S)cc1 | Fc1ccc(C[CH]S)cc1 + [F] | 107.9 |
| carboxymethyl | O=C(O)CCC(F)S | O=C(O)CC[CH]S + [F] | 108.1 |
| H | CC(F)S | C[CH]S + [F] | 108.3 |

Oxidation of the sulfur atom with hydrogen peroxide with OO:

| substituent | molecule | product | reaction enthalpy (kcal/mol) |
| --- | --- | --- | --- |
| carbamoyl | NC(=O)CSCC(F)(F)F | NC(=O)CS(=O)CC(F)(F)F + O | -50.6 |
| hydroxymethyl | OCCSCC(F)(F)F | O=S(CCO)CC(F)(F)F + O | -49.7 |
| mercapto | FC(F)(F)CSCS | O=S(CS)CC(F)(F)F + O | -49.6 |
| methyl | CCSCC(F)(F)F | CCS(=O)CC(F)(F)F + O | -49.2 |
| ethyl | CCCSCC(F)(F)F | CCCS(=O)CC(F)(F)F + O | -49.1 |
| aminomethyl | NCCSCC(F)(F)F | NCCS(=O)CC(F)(F)F + O | -49.1 |
| phenyl | FC(F)(F)CSCc1ccccc1 | O=S(Cc1ccccc1)CC(F)(F)F + O | -49.0 |
| hydroxy | OCSCC(F)(F)F | O=S(CO)CC(F)(F)F + O | -48.9 |
| methoxymethyl | COCCSCC(F)(F)F | COCCS(=O)CC(F)(F)F + O | -48.8 |
| H | CSCC(F)(F)F | CS(=O)CC(F)(F)F + O | -48.8 |
| amino | NCSCC(F)(F)F | NCS(=O)CC(F)(F)F + O | -48.7 |
| cyclopropyl | FC(F)(F)CSCC1CC1 | O=S(CC1CC1)CC(F)(F)F + O | -48.6 |
| acetamido | CC(=O)NCSCC(F)(F)F | CC(=O)NCS(=O)CC(F)(F)F + O | -48.5 |
| tert-butyl | CC(C)(C)CSCC(F)(F)F | CC(C)(C)CS(=O)CC(F)(F)F + O | -48.4 |
| acetyl | CC(=O)CSCC(F)(F)F | CC(=O)CS(=O)CC(F)(F)F + O | -48.3 |
| isopropyl | CC(C)CSCC(F)(F)F | CC(C)CS(=O)CC(F)(F)F + O | -48.3 |
| methoxycarbonyl | COC(=O)CSCC(F)(F)F | COC(=O)CS(=O)CC(F)(F)F + O | -48.2 |
| carboxy | O=C(O)CSCC(F)(F)F | O=C(O)CS(=O)CC(F)(F)F + O | -48.2 |
| benzyl | FC(F)(F)CSCCc1ccccc1 | O=S(CCc1ccccc1)CC(F)(F)F + O | -48.2 |
| ethynyl | C#CCSCC(F)(F)F | C#CCS(=O)CC(F)(F)F + O | -48.1 |
| dimethylamino | CN(C)CSCC(F)(F)F | CN(C)CS(=O)CC(F)(F)F + O | -47.0 |
| cyano | N#CCSCC(F)(F)F | N#CCS(=O)CC(F)(F)F + O | -46.6 |
| vinyl | C=CCSCC(F)(F)F | C=CCS(=O)CC(F)(F)F + O | -46.5 |
| formyl | O=CCSCC(F)(F)F | O=CCS(=O)CC(F)(F)F + O | -46.2 |
| bromo | FC(F)(F)CSCBr | O=S(CBr)CC(F)(F)F + O | -46.0 |
| methylsulfonyl | CS(=O)(=O)CSCC(F)(F)F | CS(=O)(=O)CS(=O)CC(F)(F)F + O | -45.9 |
| chloro | FC(F)(F)CSCCl | O=S(CCl)CC(F)(F)F + O | -45.9 |
| methoxy | COCSCC(F)(F)F | COCS(=O)CC(F)(F)F + O | -45.7 |
| methylsulfinyl | CS(=O)CSCC(F)(F)F | CS(=O)CS(=O)CC(F)(F)F + O | -44.9 |
| acetoxy | CC(=O)OCSCC(F)(F)F | CC(=O)OCS(=O)CC(F)(F)F + O | -44.2 |
| trifluoromethyl | FC(F)(F)CSCC(F)(F)F | O=S(CC(F)(F)F)CC(F)(F)F + O | -44.2 |
| nitro | O=[N+]([O-])CSCC(F)(F)F | O=[N+]([O-])CS(=O)CC(F)(F)F + O | -43.6 |
| fluoro | FCSCC(F)(F)F | O=S(CF)CC(F)(F)F + O | -43.6 |